Electron affinities of radicals, calculated (gas phase, 298.15 K, from a machine-learned potential, ±1.9 kJ/mol)

| radical | anion | electron affinity (kJ/mol) |
| --- | --- | --- |
| C=CC1CC1[CH]C#N | C=CC1CC1[CH-]C#N | 148 |
| O=C[C](S)C=CC(F)F | O=C[C-](S)C=CC(F)F | 247 |
| O=CC([S])C=CC(F)F | O=CC([S-])C=CC(F)F | 299 |
| [CH2]C(=O)ONC(N)=O | [CH2-]C(=O)ONC(N)=O | 247 |
| CC(=O)O[N]C(N)=O | CC(=O)O[N-]C(N)=O | 271 |
| CC(=O)ONC([NH])=O | CC(=O)ONC([NH-])=O | 318 |